Bond dissociation enthalpies, computed (isolated molecules, 298.15 K, machine-learned potential, ±0.5 kcal/mol)

**Cc1ccc(-c2cccc(C=CO)c2)cc1**

bond: radicals formed; bond dissociation enthalpy (kcal/mol)
- C-C: Cc1cc[c]cc1 + OC=Cc1c[c]ccc1; 118.4
- C-C: Cc1ccc(-c2c[c]ccc2)cc1 + [CH]=CO; 117.8
- C-H: Cc1ccc(-c2[c]ccc(C=CO)c2)cc1 + [H]; 112.9
- C-H: Cc1[c]cc(-c2cccc(C=CO)c2)cc1 + [H]; 112.5
- C-H: Cc1ccc(-c2c[c]cc(C=CO)c2)cc1 + [H]; 112.5
- C-H: Cc1c[c]c(-c2cccc(C=CO)c2)cc1 + [H]; 112.4
- C-O: [CH]=Cc1cccc(-c2ccc(C)cc2)c1 + [OH]; 110.5
- C-H: Cc1ccc(-c2cccc(C=[C]O)c2)cc1 + [H]; 109.9
- C-H: Cc1ccc(-c2cc[c]c(C=CO)c2)cc1 + [H]; 109.1
- C-H: Cc1ccc(-c2[c]c(C=CO)ccc2)cc1 + [H]; 108.4
- C-H: Cc1ccc(-c2cccc([C]=CO)c2)cc1 + [H]; 106.6
- C-C: [CH3] + OC=Cc1cccc(-c2cc[c]cc2)c1; 103.6
- C-H: [CH2]c1ccc(-c2cccc(C=CO)c2)cc1 + [H]; 88.9
- O-H: Cc1ccc(-c2cccc(C=C[O])c2)cc1 + [H]; 77.7

**NC(=O)CNC(=O)NCC(=O)O**

- N-H: [NH]C(=O)CNC(=O)NCC(=O)O + [H]; 114.5
- O-H: NC(=O)CNC(=O)NCC([O])=O + [H]; 111.5
- C-O: NC(=O)CNC(=O)NC[C]=O + [OH]; 110.3
- N-H: NC(=O)CNC(=O)[N]CC(=O)O + [H]; 103.6
- N-H: NC(=O)C[N]C(=O)NCC(=O)O + [H]; 103.3
- C-N: [NH2] + O=[C]CNC(=O)NCC(=O)O; 101.1
- C-N: NC(=O)CN[C]=O + [NH]CC(=O)O; 95.8
- C-N: [NH]CC(N)=O + O=[C]NCC(=O)O; 94.6
- C-N: [CH2]C(N)=O + [NH]C(=O)NCC(=O)O; 89.9
- C-N: [NH]C(=O)NCC(N)=O + [CH2]C(=O)O; 87.5
- C-C: [CH2]NC(=O)NCC(N)=O + O=[C]O; 86.5
- C-H: NC(=O)[CH]NC(=O)NCC(=O)O + [H]; 84.5
- C-H: NC(=O)CNC(=O)N[CH]C(=O)O + [H]; 83.5
- C-C: N[C]=O + [CH2]NC(=O)NCC(=O)O; 82.9

**C1CCC2CCNCC2CC1**

- C-H: [CH]1CNCC2CCCCCC12 + [H]; 100.3
- C-H: [CH]1CCCCC2CNCCC12 + [H]; 96.9
- C-H: [CH]1CCCCC2CCNCC12 + [H]; 96.2
- C-H: C1CC[C]2CNCCC2CC1 + [H]; 95.8
- C-H: [CH]1CCC2CCNCC2CC1 + [H]; 95.7
- C-H: [CH]1CCCC2CCNCC2C1 + [H]; 95.5
- C-H: [CH]1CCCC2CNCCC2C1 + [H]; 95.5
- C-H: C1CC[C]2CCNCC2CC1 + [H]; 95.3
- N-H: C1CCC2CC[N]CC2CC1 + [H]; 94.8
- C-H: [CH]1NCCC2CCCCCC12 + [H]; 92.8
- C-H: [CH]1CC2CCCCCC2CN1 + [H]; 92.2

**CC(=O)CNS(=O)(=O)c1cccc(S)c1**

- C-H: CC(=O)CNS(=O)(=O)c1[c]ccc(S)c1 + [H]; 115.5
- C-H: CC(=O)CNS(=O)(=O)c1[c]c(S)ccc1 + [H]; 114.0
- C-H: CC(=O)CNS(=O)(=O)c1cc[c]c(S)c1 + [H]; 113.2
- C-H: CC(=O)CNS(=O)(=O)c1c[c]cc(S)c1 + [H]; 113.2
- N-H: CC(=O)C[N]S(=O)(=O)c1cccc(S)c1 + [H]; 105.0
- C-H: [CH2]C(=O)CNS(=O)(=O)c1cccc(S)c1 + [H]; 97.1
- C-S: CC(=O)CNS(=O)(=O)c1c[c]ccc1 + [SH]; 88.2
- C-N: [CH2]C(C)=O + [NH]S(=O)(=O)c1cccc(S)c1; 87.9
- C-C: [CH3] + O=[C]CNS(=O)(=O)c1cccc(S)c1; 87.4
- C-S: CC(=O)CN[S](=O)=O + Sc1c[c]ccc1; 85.8
- C-H: CC(=O)[CH]NS(=O)(=O)c1cccc(S)c1 + [H]; 83.5
- S-H: CC(=O)CNS(=O)(=O)c1cccc([S])c1 + [H]; 81.3
- C-C: C[C]=O + [CH2]NS(=O)(=O)c1cccc(S)c1; 80.4
- N-S: CC(=O)C[NH] + O=[S](=O)c1cccc(S)c1; 75.6

**C#Cc1nc(CC)cs1**

- C-C: [C]#C + CCc1cs[c]n1; 136.6
- C-H: [C]#Cc1nc(CC)cs1 + [H]; 130.0
- C-H: C#Cc1nc(CC)[c]s1 + [H]; 118.2
- C-C: C#Cc1n[c]cs1 + [CH2]C; 106.2
- C-H: C#Cc1nc(C[CH2])cs1 + [H]; 102.1
- C-H: C#Cc1nc([CH]C)cs1 + [H]; 88.2
- C-C: C#Cc1nc([CH2])cs1 + [CH3]; 79.0